Reaction enthalpies from bond strengths (calculated, isolated molecules, 298.15 K, bond dissociation enthalpies in kcal/mol, ±0.5 kcal/mol)

Cc1ccnc(O)c1 + ClCl → Oc1cc(Cl)ccn1 + CCl: ΔH -18.3 kcal/mol
  broken: C-C in Cc1ccnc(O)c1 103.9, Cl-Cl in ClCl 57.8
  formed: C-Cl in Oc1cc(Cl)ccn1 96.4, C-Cl in CCl 83.6